Calculated conformers (gas phase, atoms numbered as in the SMILES, hydrogens last, ±0.4 kJ/mol)

**COC(=O)[C@@H]1CO[C@@H](F)C1**

conformer	shape	ΔE (kJ/mol)
1	C1-O2-C3-O4 0°; O2-C3-C5-C6 -131°	0.0
2	C1-O2-C3-O4 -1°; O2-C3-C5-C6 -98°	0.1
3	C1-O2-C3-O4 -1°; O2-C3-C5-C6 -76°	0.1
4	C1-O2-C3-O4 0°; O2-C3-C5-C6 60°	3.9
5	C1-O2-C3-O4 1°; O2-C3-C5-C6 98°	7.2

**COC(=O)[C@@H]1CO[C@H](F)C1**

conformer	shape	ΔE (kJ/mol)
1	C1-O2-C3-O4 2°; O2-C3-C5-C6 163°	0.0
2	C1-O2-C3-O4 0°; O2-C3-C5-C6 -60°	0.8
3	C1-O2-C3-O4 -1°; O2-C3-C5-C6 -42°	1.8
4	C1-O2-C3-O4 0°; O2-C3-C5-C6 172°	3.1

**O=C1OC[C@@H](C2CC2)[C@@H]1O**

conformer	shape	ΔE (kJ/mol)
1	C4-C5-C6-C7 -158°; C5-C9-O10-H20 -143°	0.0
2	C4-C5-C6-C7 76°; C5-C9-O10-H20 -142°	2.3
3	C4-C5-C6-C7 44°; C5-C9-O10-H20 -143°	5.2
4	C4-C5-C6-C7 -90°; C5-C9-O10-H20 -169°	8.1
5	C4-C5-C6-C7 28°; C5-C9-O10-H20 -169°	10.7

**O=C1OC[C@@H](C2CC2)[C@H]1O**

conformer	shape	ΔE (kJ/mol)
1	C4-C5-C6-C7 -158°; C5-C9-O10-H20 140°; hydrogen bond O10-H···O1 2.30 Å	0.0
2	C4-C5-C6-C7 -49°; C5-C9-O10-H20 136°; hydrogen bond O10-H···O1 2.28 Å	0.1
3	C4-C5-C6-C7 -85°; C5-C9-O10-H20 169°	3.9
4	C4-C5-C6-C7 89°; C5-C9-O10-H20 143°; hydrogen bond O10-H···O1 2.29 Å	6.7

**N#C[C@@H](c1ccccc1)[C@@H]1CO1**

conformer	shape	ΔE (kJ/mol)
1	C2-C3-C4-C5 23°; C2-C3-C10-C11 -104°	0.0
2	C2-C3-C4-C5 50°; C2-C3-C10-C11 19°	1.7
3	C2-C3-C4-C5 33°; C2-C3-C10-C11 146°	2.9

**N#C[C@@H](c1ccccc1)[C@H]1CO1**

conformer	shape	ΔE (kJ/mol)
1	C2-C3-C4-C5 15°; C2-C3-C10-C11 87°	0.0
2	C2-C3-C4-C5 32°; C2-C3-C10-C11 -24°	2.0
3	C2-C3-C4-C5 48°; C2-C3-C10-C11 -147°	3.3